Bonds broken and formed (computed, gas phase, 298.15 K, bond dissociation enthalpies in kJ/mol, machine-learned potential, ±2 kJ/mol)

O=C1CCCN1C1CC1 + ClCl -> O=C1CC(Cl)CN1C1CC1 + Cl
Broken: C-H in O=C1CCCN1C1CC1 411, Cl-Cl in ClCl 242
Formed: C-Cl in O=C1CC(Cl)CN1C1CC1 346, H-Cl in Cl 431
ΔH = 653 - 777 = -124 kJ/mol